## Bond dissociation enthalpy by substituent, calculated (isolated molecules, 298.15 K, ±0.6 kcal/mol)

substituent: molecule; product; bond dissociation enthalpy (kcal/mol)
- methoxy: COc1cccc(S(=O)(=O)NCOC(C)=O)c1; COc1cc[c]c(S(=O)(=O)NCOC(C)=O)c1 + [H]; 113.3
- acetyl: CC(=O)OCNS(=O)(=O)c1cccc(C(C)=O)c1; CC(=O)OCNS(=O)(=O)c1[c]ccc(C(C)=O)c1 + [H]; 114.6
- vinyl: C=Cc1cccc(S(=O)(=O)NCOC(C)=O)c1; C=Cc1cc[c]c(S(=O)(=O)NCOC(C)=O)c1 + [H]; 114.6
- formyl: CC(=O)OCNS(=O)(=O)c1cccc(C=O)c1; CC(=O)OCNS(=O)(=O)c1[c]ccc(C=O)c1 + [H]; 114.6
- hydroxymethyl: CC(=O)OCNS(=O)(=O)c1cccc(CO)c1; CC(=O)OCNS(=O)(=O)c1[c]ccc(CO)c1 + [H]; 114.7
- aminomethyl: CC(=O)OCNS(=O)(=O)c1cccc(CN)c1; CC(=O)OCNS(=O)(=O)c1[c]ccc(CN)c1 + [H]; 114.7
- ethyl: CCc1cccc(S(=O)(=O)NCOC(C)=O)c1; CCc1cc[c]c(S(=O)(=O)NCOC(C)=O)c1 + [H]; 114.7
- carbamoyl: CC(=O)OCNS(=O)(=O)c1cccc(C(N)=O)c1; CC(=O)OCNS(=O)(=O)c1[c]ccc(C(N)=O)c1 + [H]; 114.7
- ethynyl: C#Cc1cccc(S(=O)(=O)NCOC(C)=O)c1; C#Cc1cc[c]c(S(=O)(=O)NCOC(C)=O)c1 + [H]; 114.8
- cyano: CC(=O)OCNS(=O)(=O)c1cccc(C#N)c1; CC(=O)OCNS(=O)(=O)c1[c]ccc(C#N)c1 + [H]; 114.9
- carboxy: CC(=O)OCNS(=O)(=O)c1cccc(C(=O)O)c1; CC(=O)OCNS(=O)(=O)c1[c]ccc(C(=O)O)c1 + [H]; 115.0
- H: CC(=O)OCNS(=O)(=O)c1ccccc1; CC(=O)OCNS(=O)(=O)c1[c]cccc1 + [H]; 115.1
- chloro: CC(=O)OCNS(=O)(=O)c1cccc(Cl)c1; CC(=O)OCNS(=O)(=O)c1[c]ccc(Cl)c1 + [H]; 115.1
- mercapto: CC(=O)OCNS(=O)(=O)c1cccc(S)c1; CC(=O)OCNS(=O)(=O)c1[c]ccc(S)c1 + [H]; 115.2
- nitro: CC(=O)OCNS(=O)(=O)c1cccc([N+](=O)[O-])c1; CC(=O)OCNS(=O)(=O)c1[c]ccc([N+](=O)[O-])c1 + [H]; 115.3
- hydroxy: CC(=O)OCNS(=O)(=O)c1cccc(O)c1; CC(=O)OCNS(=O)(=O)c1[c]ccc(O)c1 + [H]; 115.4
- isopropyl: CC(=O)OCNS(=O)(=O)c1cccc(C(C)C)c1; CC(=O)OCNS(=O)(=O)c1[c]ccc(C(C)C)c1 + [H]; 115.5
- methyl: CC(=O)OCNS(=O)(=O)c1cccc(C)c1; CC(=O)OCNS(=O)(=O)c1[c]ccc(C)c1 + [H]; 115.5
- methylthio: CSc1cccc(S(=O)(=O)NCOC(C)=O)c1; CSc1cc[c]c(S(=O)(=O)NCOC(C)=O)c1 + [H]; 115.5
- cyclopropyl: CC(=O)OCNS(=O)(=O)c1cccc(C2CC2)c1; CC(=O)OCNS(=O)(=O)c1[c]ccc(C2CC2)c1 + [H]; 115.6
- dimethylamino: CC(=O)OCNS(=O)(=O)c1cccc(N(C)C)c1; CC(=O)OCNS(=O)(=O)c1[c]ccc(N(C)C)c1 + [H]; 115.6
- bromo: CC(=O)OCNS(=O)(=O)c1cccc(Br)c1; CC(=O)OCNS(=O)(=O)c1[c]ccc(Br)c1 + [H]; 115.8
- fluoro: CC(=O)OCNS(=O)(=O)c1cccc(F)c1; CC(=O)OCNS(=O)(=O)c1[c]ccc(F)c1 + [H]; 116.1
- amino: CC(=O)OCNS(=O)(=O)c1cccc(N)c1; CC(=O)OCNS(=O)(=O)c1[c]ccc(N)c1 + [H]; 116.2